Acidities, calculated (gas phase, 298.15 K, machine-learned potential, ±2 kJ/mol):

**CC(=O)NC(C)(C)CN**

ion formed             atom  deprotonation enthalpy (kJ/mol)
CC(=O)[N-]C(C)(C)CN    N     1492
[CH2-]C(=O)NC(C)(C)CN  C     1566
CC(=O)NC(C)(C)C[NH-]   N     1580

**CCN(c1ncon1)C(Br)CCO**

ion formed               atom  deprotonation enthalpy (kJ/mol)
CCN(c1ncon1)C(Br)CC[O-]  O     1525

**O=C(O)C1CCOC1=O**

ion formed          atom  deprotonation enthalpy (kJ/mol)
O=C(O)[C-]1CCOC1=O  C     1395
O=C([O-])C1CCOC1=O  O     1398